Computed conformers (gas phase, atoms numbered as in the SMILES, hydrogens last, machine-learned potential, ±0.1 kcal/mol):

C=C[C@H](O/C=C\P(C)C)C(C)C:

conformer: shape, ΔE (kcal/mol)
1: C1-C2-C3-O4 4°; C2-C3-O4-C5 79°; C3-O4-C5-C6 -179°; C5-C6-P7-C8 166°; C2-C3-C10-C11 -170°, 0.00
2: C1-C2-C3-O4 -120°; C2-C3-O4-C5 71°; C3-O4-C5-C6 -166°; C5-C6-P7-C8 -65°; C2-C3-C10-C11 -56°, 0.44
3: C1-C2-C3-O4 10°; C2-C3-O4-C5 77°; C3-O4-C5-C6 180°; C5-C6-P7-C8 165°; C2-C3-C10-C11 -54°, 0.56
4: C1-C2-C3-O4 -129°; C2-C3-O4-C5 67°; C3-O4-C5-C6 -162°; C5-C6-P7-C8 -170°; C2-C3-C10-C11 -68°, 0.65
5: C1-C2-C3-O4 -131°; C2-C3-O4-C5 69°; C3-O4-C5-C6 -168°; C5-C6-P7-C8 -66°; C2-C3-C10-C11 -174°, 0.75

NC(=O)S[C@H]1CCC[C@H](OC(=O)c2nnon2)C1:

1: H19-N1-C2-O3 -12°; N1-C2-S4-C5 179°; C2-S4-C5-C6 161°; C8-C9-O10-C11 84°; C9-O10-C11-O12 2°; S4 on C5 equatorial; O10 on C9 axial, 0.00
2: H19-N1-C2-O3 -11°; N1-C2-S4-C5 178°; C2-S4-C5-C6 163°; C8-C9-O10-C11 79°; C9-O10-C11-O12 1°, 5.68
3: H19-N1-C2-O3 -170°; N1-C2-S4-C5 176°; C2-S4-C5-C6 161°; C8-C9-O10-C11 157°; C9-O10-C11-O12 -5°, 5.88
4: H19-N1-C2-O3 169°; N1-C2-S4-C5 -176°; C2-S4-C5-C6 78°; C8-C9-O10-C11 158°; C9-O10-C11-O12 0°, 5.93
5: H19-N1-C2-O3 177°; N1-C2-S4-C5 -180°; C2-S4-C5-C6 -64°; C8-C9-O10-C11 76°; C9-O10-C11-O12 1°, 5.94

NC(=O)S[C@H]1CCC[C@@H](OC(=O)c2nnon2)C1:

1: H19-N1-C2-O3 -10°; N1-C2-S4-C5 178°; C2-S4-C5-C6 159°; C8-C9-O10-C11 -82°; C9-O10-C11-O12 0°; S4 on C5 equatorial; O10 on C9 equatorial, 0.00
2: H19-N1-C2-O3 12°; N1-C2-S4-C5 -176°; C2-S4-C5-C6 78°; C8-C9-O10-C11 -158°; C9-O10-C11-O12 0°; S4 on C5 equatorial; O10 on C9 equatorial, 0.12
3: H19-N1-C2-O3 -4°; N1-C2-S4-C5 176°; C2-S4-C5-C6 160°; C8-C9-O10-C11 -80°; C9-O10-C11-O12 0°; S4 on C5 equatorial; O10 on C9 equatorial, 0.32
4: H19-N1-C2-O3 -8°; N1-C2-S4-C5 -177°; C2-S4-C5-C6 78°; C8-C9-O10-C11 -82°; C9-O10-C11-O12 -1°; S4 on C5 equatorial; O10 on C9 equatorial, 0.43
5: H19-N1-C2-O3 0°; N1-C2-S4-C5 179°; C2-S4-C5-C6 -65°; C8-C9-O10-C11 -82°; C9-O10-C11-O12 -1°; S4 on C5 equatorial; O10 on C9 equatorial, 1.38